Isomers, computed (gas phase, 298.15 K, ±0.4 kcal/mol)

**C4H4N4O2**

isomer: enthalpy above the lowest of these (kcal/mol)
- NC(=O)c1cnc(O)nn1: 0.0
- Nc1ncc([N+](=O)[O-])cn1: 49.1
- Nc1ccnc([N+](=O)[O-])n1: 54.0

**C9H19NO**

- C=C(C)[C@@](N)(O)CC(C)(C)C: 0.0
- CN(C)CC(=O)CC(C)(C)C: 2.6
- CN(C)C1(CO)CCCCC1: 4.1
- CCN1CCO[C@@H](C(C)C)C1: 4.8
- COC[C@@H](CN)CC1CCC1: 26.6

**C14H24F3NOS**

- C[C@@H]1[C@@H](C(F)(F)F)C[C@@]1(S)NCCOC1CCCCC1: 0.0
- C[C@@H]1[C@@H](C(F)(F)F)C[C@]1(S)NCCOC1CCCCC1: 0.4
- C[C@@H]1[C@H](C(F)(F)F)C[C@@]1(S)NCCOC1CCCCC1: 2.8
- C[C@@H]1[C@H](C(F)(F)F)C[C@]1(S)NCCOC1CCCCC1: 3.6

**C13H13NO3**

- CC(=O)[C@@H]1C(=O)NC(=O)[C@H]1c1ccc(C)cc1: 0.0
- CC(=O)[C@@H]1C(=O)NC(=O)[C@@H]1c1ccc(C)cc1: 2.8